Bond dissociation enthalpy by substituent, calculated (isolated molecules, 298.15 K, machine-learned potential, ±0.019 eV):

{"substituent": "formyl", "molecule": "CC(N)(O)C=O", "product": "C[C](O)C=O + [NH2]", "bond_dissociation_enthalpy_ev": 3.024}
{"substituent": "methoxycarbonyl", "molecule": "COC(=O)C(C)(N)O", "product": "COC(=O)[C](C)O + [NH2]", "bond_dissociation_enthalpy_ev": 3.217}
{"substituent": "carboxy", "molecule": "CC(N)(O)C(=O)O", "product": "C[C](O)C(=O)O + [NH2]", "bond_dissociation_enthalpy_ev": 3.256}
{"substituent": "2-thienyl", "molecule": "CC(N)(O)c1cccs1", "product": "C[C](O)c1cccs1 + [NH2]", "bond_dissociation_enthalpy_ev": 3.266}
{"substituent": "4-(trifluoromethyl)phenyl", "molecule": "CC(N)(O)c1ccc(C(F)(F)F)cc1", "product": "C[C](O)c1ccc(C(F)(F)F)cc1 + [NH2]", "bond_dissociation_enthalpy_ev": 3.301}
{"substituent": "phenyl", "molecule": "CC(N)(O)c1ccccc1", "product": "C[C](O)c1ccccc1 + [NH2]", "bond_dissociation_enthalpy_ev": 3.364}
{"substituent": "4-aminophenyl", "molecule": "CC(N)(O)c1ccc(N)cc1", "product": "C[C](O)c1ccc(N)cc1 + [NH2]", "bond_dissociation_enthalpy_ev": 3.390}
{"substituent": "carbamoyl", "molecule": "CC(N)(O)C(N)=O", "product": "C[C](O)C(N)=O + [NH2]", "bond_dissociation_enthalpy_ev": 3.448}
{"substituent": "silyl", "molecule": "CC(N)(O)[SiH3]", "product": "C[C](O)[SiH3] + [NH2]", "bond_dissociation_enthalpy_ev": 3.499}
{"substituent": "dimethylphosphino", "molecule": "CP(C)C(C)(N)O", "product": "C[C](O)P(C)C + [NH2]", "bond_dissociation_enthalpy_ev": 3.617}
{"substituent": "mercapto", "molecule": "CC(N)(O)S", "product": "C[C](O)S + [NH2]", "bond_dissociation_enthalpy_ev": 3.651}
{"substituent": "methylthio", "molecule": "CSC(C)(N)O", "product": "CS[C](C)O + [NH2]", "bond_dissociation_enthalpy_ev": 3.675}
{"substituent": "aminomethyl", "molecule": "CC(N)(O)CN", "product": "C[C](O)CN + [NH2]", "bond_dissociation_enthalpy_ev": 3.778}
{"substituent": "trifluoromethyl", "molecule": "CC(N)(O)C(F)(F)F", "product": "C[C](O)C(F)(F)F + [NH2]", "bond_dissociation_enthalpy_ev": 3.802}
{"substituent": "isopropyl", "molecule": "CC(C)C(C)(N)O", "product": "C[C](O)C(C)C + [NH2]", "bond_dissociation_enthalpy_ev": 3.805}
{"substituent": "dimethylamino", "molecule": "CN(C)C(C)(N)O", "product": "C[C](O)N(C)C + [NH2]", "bond_dissociation_enthalpy_ev": 3.821}
{"substituent": "H", "molecule": "CC(N)O", "product": "C[CH]O + [NH2]", "bond_dissociation_enthalpy_ev": 3.834}
{"substituent": "propargyl", "molecule": "C#CCC(C)(N)O", "product": "C#CC[C](C)O + [NH2]", "bond_dissociation_enthalpy_ev": 3.877}
{"substituent": "cyanomethyl", "molecule": "CC(N)(O)CC#N", "product": "C[C](O)CC#N + [NH2]", "bond_dissociation_enthalpy_ev": 3.898}
{"substituent": "acetoxy", "molecule": "CC(=O)OC(C)(N)O", "product": "C[C](O)OC(C)=O + [NH2]", "bond_dissociation_enthalpy_ev": 3.946}

{"substituent": "dimethylamino", "molecule": "CNC(=O)NCN(C)C", "product": "[CH2]NC(=O)NCN(C)C + [H]", "bond_dissociation_enthalpy_ev": 3.973}
{"substituent": "tert-butyl", "molecule": "CNC(=O)NCC(C)(C)C", "product": "[CH2]NC(=O)NCC(C)(C)C + [H]", "bond_dissociation_enthalpy_ev": 4.050}
{"substituent": "H", "molecule": "CNC(=O)NC", "product": "[CH2]NC(=O)NC + [H]", "bond_dissociation_enthalpy_ev": 4.054}
{"substituent": "ethyl", "molecule": "CCCNC(=O)NC", "product": "[CH2]NC(=O)NCCC + [H]", "bond_dissociation_enthalpy_ev": 4.058}
{"substituent": "ethynyl", "molecule": "C#CCNC(=O)NC", "product": "C#CCNC(=O)N[CH2] + [H]", "bond_dissociation_enthalpy_ev": 4.061}
{"substituent": "cyclopropyl", "molecule": "CNC(=O)NCC1CC1", "product": "[CH2]NC(=O)NCC1CC1 + [H]", "bond_dissociation_enthalpy_ev": 4.064}
{"substituent": "acetyl", "molecule": "CNC(=O)NCC(C)=O", "product": "[CH2]NC(=O)NCC(C)=O + [H]", "bond_dissociation_enthalpy_ev": 4.065}
{"substituent": "hydroxymethyl", "molecule": "CNC(=O)NCCO", "product": "[CH2]NC(=O)NCCO + [H]", "bond_dissociation_enthalpy_ev": 4.065}
{"substituent": "methoxycarbonyl", "molecule": "CNC(=O)NCC(=O)OC", "product": "[CH2]NC(=O)NCC(=O)OC + [H]", "bond_dissociation_enthalpy_ev": 4.066}
{"substituent": "carboxy", "molecule": "CNC(=O)NCC(=O)O", "product": "[CH2]NC(=O)NCC(=O)O + [H]", "bond_dissociation_enthalpy_ev": 4.070}
{"substituent": "amino", "molecule": "CNC(=O)NCN", "product": "[CH2]NC(=O)NCN + [H]", "bond_dissociation_enthalpy_ev": 4.076}
{"substituent": "hydroxy", "molecule": "CNC(=O)NCO", "product": "[CH2]NC(=O)NCO + [H]", "bond_dissociation_enthalpy_ev": 4.077}
{"substituent": "isopropyl", "molecule": "CNC(=O)NCC(C)C", "product": "[CH2]NC(=O)NCC(C)C + [H]", "bond_dissociation_enthalpy_ev": 4.077}
{"substituent": "methoxy", "molecule": "CNC(=O)NCOC", "product": "[CH2]NC(=O)NCOC + [H]", "bond_dissociation_enthalpy_ev": 4.079}
{"substituent": "trifluoromethyl", "molecule": "CNC(=O)NCC(F)(F)F", "product": "[CH2]NC(=O)NCC(F)(F)F + [H]", "bond_dissociation_enthalpy_ev": 4.085}
{"substituent": "phenyl", "molecule": "CNC(=O)NCc1ccccc1", "product": "[CH2]NC(=O)NCc1ccccc1 + [H]", "bond_dissociation_enthalpy_ev": 4.087}
{"substituent": "vinyl", "molecule": "C=CCNC(=O)NC", "product": "[CH2]NC(=O)NCC=C + [H]", "bond_dissociation_enthalpy_ev": 4.096}
{"substituent": "chloro", "molecule": "CNC(=O)NCCl", "product": "[CH2]NC(=O)NCCl + [H]", "bond_dissociation_enthalpy_ev": 4.098}
{"substituent": "methylsulfonyl", "molecule": "CNC(=O)NCS(C)(=O)=O", "product": "[CH2]NC(=O)NCS(C)(=O)=O + [H]", "bond_dissociation_enthalpy_ev": 4.103}
{"substituent": "bromo", "molecule": "CNC(=O)NCBr", "product": "[CH2]NC(=O)NCBr + [H]", "bond_dissociation_enthalpy_ev": 4.108}

{"substituent": "methyl", "molecule": "CC(=O)NCC(C)C(=O)O", "product": "CC(=O)NCC(C)C([O])=O + [H]", "bond_dissociation_enthalpy_ev": 4.785}
{"substituent": "4-fluorophenyl", "molecule": "CC(=O)NCC(C(=O)O)c1ccc(F)cc1", "product": "CC(=O)NCC(C([O])=O)c1ccc(F)cc1 + [H]", "bond_dissociation_enthalpy_ev": 4.794}
{"substituent": "H", "molecule": "CC(=O)NCCC(=O)O", "product": "CC(=O)NCCC([O])=O + [H]", "bond_dissociation_enthalpy_ev": 4.799}
{"substituent": "4-cyanophenyl", "molecule": "CC(=O)NCC(C(=O)O)c1ccc(C#N)cc1", "product": "CC(=O)NCC(C([O])=O)c1ccc(C#N)cc1 + [H]", "bond_dissociation_enthalpy_ev": 4.809}
{"substituent": "cyano", "molecule": "CC(=O)NCC(C#N)C(=O)O", "product": "CC(=O)NCC(C#N)C([O])=O + [H]", "bond_dissociation_enthalpy_ev": 4.861}
{"substituent": "difluoromethyl", "molecule": "CC(=O)NCC(C(=O)O)C(F)F", "product": "CC(=O)NCC(C([O])=O)C(F)F + [H]", "bond_dissociation_enthalpy_ev": 4.866}